Acidities of O=C(O)C1CCC1O (computed, isolated molecules, 298.15 K, machine-learned potential, ±0.5 kcal/mol)

ion formed	atom	deprotonation enthalpy (kcal/mol)
O=C([O-])C1CCC1O	O	336.2
O=C(O)C1CCC1[O-]	O	351.5
O=C(O)[C-]1CCC1O	C	363.8